Bonds broken and formed, computed (gas phase, 298.15 K, bond dissociation enthalpies in kJ/mol, ±2 kJ/mol):

COC1CCCC1S + CCl (chloromethane) -> COC1CC(C)CC1S + Cl (hydrogen chloride): ΔH -38 kJ/mol
  broken: C-H in COC1CCCC1S 404, C-Cl in CCl (chloromethane) 350
  formed: C-C in COC1CC(C)CC1S 361, H-Cl in Cl (hydrogen chloride) 431